Bonds broken and formed, computed (isolated molecules, 298.15 K, bond dissociation enthalpies in kJ/mol, ±2 kJ/mol):

N#CCC(=N)CC(N)=O + hydrogen, [H][H] -> N#CCC=N + acetamide, CC(N)=O; broken C-C in N#CCC(=N)CC(N)=O 371.4, H-H in hydrogen, [H][H] 435.4; formed C-H in N#CCC=N 408.7, C-H in acetamide, CC(N)=O 412.2; ΔH 806.8 - 820.9 = -14.1 kJ/mol

N#Cc1ccc(C(=N)CCCl)cc1 + bromine, BrBr -> N#Cc1ccc(Br)cc1 + N=C(Br)CCCl; broken C-C in N#Cc1ccc(C(=N)CCCl)cc1 428.9, Br-Br in bromine, BrBr 192.5; formed C-Br in N#Cc1ccc(Br)cc1 341.7, C-Br in N=C(Br)CCCl 301.9; ΔH 621.4 - 643.6 = -22.2 kJ/mol

N#Cc1ccc(CC=N)cc1 + bromine, BrBr -> hydrogen bromide, Br + N#Cc1ccc(CC(=N)Br)cc1; broken H-C in N#Cc1ccc(CC=N)cc1 403.2, Br-Br in bromine, BrBr 192.5; formed H-Br in hydrogen bromide, Br 364.7, C-Br in N#Cc1ccc(CC(=N)Br)cc1 302.4; ΔH 595.7 - 667.1 = -71.4 kJ/mol

N=C(Br)Cc1ccccc1 + water, O -> phenol, Oc1ccccc1 + CC(=N)Br; broken C-C in N=C(Br)Cc1ccccc1 398.5, O-H in water, O 496.4; formed C-O in phenol, Oc1ccccc1 465.9, C-H in CC(=N)Br 396.9; ΔH 894.9 - 862.8 = 32.1 kJ/mol

N=C(C=O)CB(O)O + chlorine, ClCl -> N=C(C=O)C(Cl)B(O)O + hydrogen chloride, Cl; broken C-H in N=C(C=O)CB(O)O 374.3, Cl-Cl in chlorine, ClCl 242.0; formed C-Cl in N=C(C=O)C(Cl)B(O)O 295.1, H-Cl in hydrogen chloride, Cl 431.1; ΔH 616.3 - 726.2 = -109.9 kJ/mol

N=C(CB(O)O)c1ccccc1 + chlorine, ClCl -> hydrogen chloride, Cl + N=C(CB(O)O)c1ccc(Cl)cc1; broken H-C in N=C(CB(O)O)c1ccccc1 473.1, Cl-Cl in chlorine, ClCl 242.0; formed H-Cl in hydrogen chloride, Cl 431.1, C-Cl in N=C(CB(O)O)c1ccc(Cl)cc1 405.4; ΔH 715.1 - 836.5 = -121.4 kJ/mol